Conformers of CC(=O)N[C@H]1CC[C@H](c2ccc(F)cc2)C1, calculated (isolated molecules, atoms numbered as in the SMILES, hydrogens last, ±0.1 kcal/mol)

conformer,shape,relative energy (kcal/mol)
1,C1-C2-N4-C5 -178°; C2-N4-C5-C6 -66°; C7-C8-C9-C10 -56°,0.00
2,C1-C2-N4-C5 -180°; C2-N4-C5-C6 85°; C7-C8-C9-C10 -67°,0.23
3,C1-C2-N4-C5 -178°; C2-N4-C5-C6 83°; C7-C8-C9-C10 -67°,0.25
4,C1-C2-N4-C5 176°; C2-N4-C5-C6 160°; C7-C8-C9-C10 -74°,0.31
5,C1-C2-N4-C5 -179°; C2-N4-C5-C6 166°; C7-C8-C9-C10 117°,0.33